# Geometry (calculated, gas phase, Å, at the energy minimum)

## O/N=C(/Cl)[C@@H]1CC[C@H](Nc2nnn[nH]2)S1, C6H9ClN6OS

24
O/N=C(/Cl)[C@@H]1CC[C@H](Nc2nnn[nH]2)S1 C6H9ClN6OS
O -4.235 0.278 1.919
N -4.069 -0.375 0.692
C -2.849 -0.379 0.324
Cl -2.557 -1.168 -1.184
C -1.675 0.212 1.040
C -0.897 1.240 0.208
C 0.542 1.214 0.697
C 0.933 -0.256 0.747
N 1.144 -0.791 -0.600
C 2.382 -0.629 -1.148
N 3.338 0.147 -0.682
N 4.365 0.035 -1.577
N 4.072 -0.759 -2.536
N 2.810 -1.200 -2.287
S -0.471 -1.089 1.521
H -5.180 0.188 2.061
H -2.048 0.659 1.956
H -1.356 2.222 0.307
H -0.926 0.952 -0.842
H 1.219 1.761 0.042
H 0.621 1.631 1.702
H 1.817 -0.422 1.361
H 0.672 -1.660 -0.786
H 2.345 -1.809 -2.934

Rotational constants (GHz): 1.187, 0.240, 0.219

## O/N=C(\Cl)[C@@H]1CC[C@@H](Nc2nnn[nH]2)S1, C6H9ClN6OS

24
O/N=C(\Cl)[C@@H]1CC[C@@H](Nc2nnn[nH]2)S1 C6H9ClN6OS
O 4.744 -0.709 2.368
N 3.746 0.139 1.921
C 2.741 -0.471 1.432
Cl 2.636 -2.188 1.341
C 1.601 0.350 0.915
C 0.215 -0.062 1.438
C -0.451 -0.967 0.409
C -0.199 -0.333 -0.951
N -1.090 0.814 -1.176
C -2.341 0.530 -1.650
N -2.905 -0.658 -1.690
N -4.162 -0.448 -2.183
N -4.369 0.789 -2.439
N -3.221 1.437 -2.107
S 1.512 0.243 -0.914
H 5.408 -0.093 2.688
H 1.834 1.377 1.186
H 0.303 -0.546 2.410
H -0.379 0.842 1.562
H -0.005 -1.959 0.417
H -1.522 -1.069 0.578
H -0.306 -1.056 -1.759
H -0.631 1.601 -1.607
H -3.158 2.435 -2.189

Rotational constants (GHz): 1.701, 0.197, 0.189

## O/N=C(\Cl)[C@@H]1CC[C@H](Nc2nnn[nH]2)S1, C6H9ClN6OS

24
O/N=C(\Cl)[C@@H]1CC[C@H](Nc2nnn[nH]2)S1 C6H9ClN6OS
O -2.931 -1.626 -0.752
N -2.078 -0.662 -0.251
C -2.096 0.434 -0.894
Cl -3.105 0.688 -2.269
C -1.193 1.590 -0.553
C 0.024 1.639 -1.495
C 1.070 0.711 -0.902
C 1.208 1.100 0.570
N 1.814 0.141 1.458
C 1.429 -1.173 1.513
N 2.211 -2.175 1.863
N 1.414 -3.277 1.834
N 0.216 -2.981 1.475
N 0.199 -1.641 1.276
S -0.501 1.526 1.124
H -2.775 -2.376 -0.169
H -1.786 2.497 -0.647
H -0.261 1.358 -2.508
H 0.399 2.663 -1.522
H 0.744 -0.327 -0.978
H 2.032 0.798 -1.406
H 1.806 2.004 0.659
H 2.802 0.253 1.613
H -0.642 -1.165 0.961

Rotational constants (GHz): 0.795, 0.357, 0.278

## O/N=C(/Cl)c1nsnc1S, C3H2ClN3OS2

12
O/N=C(/Cl)c1nsnc1S C3H2ClN3OS2
O -1.482 -0.279 1.475
N -0.788 -1.483 1.349
C -0.086 -1.489 0.284
Cl 0.783 -2.931 -0.046
C 0.059 -0.390 -0.686
N -0.122 -0.620 -1.975
S 0.173 0.767 -2.755
N 0.549 1.708 -1.481
C 0.452 0.957 -0.398
S 0.823 1.576 1.197
H -1.932 -0.390 2.317
H 1.572 2.575 0.718

Rotational constants (GHz): 1.065, 0.777, 0.535